Distorted molecules: computed positions (Å) and forces (kcal/mol/Å, ±0.2); atoms in the order of the SMILES, hydrogens last

O=C1[C@@H](B(O)O)CC[C@H]1OC(F)(F)F

Energy above the relaxed shape: 126.2 kcal/mol

22
positions, forces
O -0.571 2.226 0.498 47.7 -136.0 -77.7
C -0.243 1.038 -0.132 -36.7 141.5 93.8
C 0.999 0.706 -0.788 20.8 51.5 -110.9
B 2.323 1.155 0.121 -120.7 -69.9 -107.8
O 3.329 0.507 -0.268 203.6 -51.9 68.1
O 2.267 2.215 0.727 -52.3 167.1 111.9
C 0.886 -0.780 -1.375 129.5 70.4 184.0
C 0.007 -1.220 -0.328 -25.9 -175.4 89.3
C -1.014 -0.199 0.047 -56.5 -1.3 -77.3
O -1.743 -0.220 1.223 24.1 6.8 61.3
C -2.911 -0.786 1.302 11.9 -136.3 29.0
F -2.797 -2.206 0.825 1.7 55.1 17.1
F -3.788 -0.302 0.574 -63.1 46.0 -55.8
F -3.454 -0.960 2.539 39.8 22.4 -24.9
H 1.030 1.469 -1.807 8.6 -35.8 66.3
H 4.166 0.760 0.496 -76.7 -24.8 -84.4
H 1.319 2.610 0.803 41.4 -20.9 -3.1
H 1.892 -1.266 -1.459 -23.0 8.1 12.4
H 0.475 -0.847 -2.193 -95.9 -1.1 -198.1
H 0.612 -1.450 0.627 -17.5 5.4 -28.6
H -0.515 -2.309 -0.609 25.4 63.4 21.6
H -1.763 -0.300 -0.803 13.8 15.5 13.8

NC/C=C/OCCN

Energy above the relaxed shape: 8.7 kcal/mol

20
positions, forces
N -1.121 -3.367 -0.809 -1.7 26.1 -14.6
C -0.852 -2.722 0.487 1.9 13.1 -27.6
C -0.177 -1.385 0.265 8.4 -24.9 -6.1
C -0.702 -0.240 0.708 -41.6 -65.7 19.4
O -0.240 0.954 0.638 42.2 77.5 -23.7
C 1.011 1.147 -0.110 8.7 -46.9 58.0
C 1.359 2.573 -0.053 34.3 28.7 -2.0
N 0.403 3.356 -0.794 -48.0 -9.0 4.7
H -1.529 -4.272 -0.708 -6.3 -11.2 4.3
H -1.761 -2.794 -1.380 11.4 -10.4 12.6
H -1.737 -2.561 1.058 -19.7 3.2 14.4
H -0.238 -3.413 1.028 12.8 -4.8 9.6
H 0.749 -1.452 -0.306 -4.6 6.1 3.9
H -1.657 -0.267 1.272 14.3 -0.4 -9.2
H 0.900 0.758 -1.099 -4.2 -3.0 -15.6
H 1.795 0.521 0.459 -22.4 19.9 -22.4
H 2.371 2.703 -0.542 -22.5 -4.5 12.2
H 1.463 2.897 0.997 1.0 -5.6 -5.0
H -0.535 3.249 -0.344 24.9 -1.5 -13.8
H 0.569 4.338 -0.750 11.2 13.2 0.9

CC#C[C@H]1C=C[C@H](C=O)C=C1

Energy above the relaxed shape: 9.0 kcal/mol

21
positions, forces
C 1.204 3.723 -1.890 -28.4 -24.0 24.5
C 1.041 2.351 -1.312 11.4 98.4 -43.1
C 0.909 1.268 -0.879 -4.1 -67.9 24.4
C 0.773 -0.083 -0.380 16.4 -25.6 42.7
C 0.704 -0.098 1.172 25.5 33.6 -38.3
C -0.251 -0.689 1.839 -17.2 -20.1 32.6
C -1.288 -1.556 1.199 -49.9 11.5 46.1
C -1.036 -3.006 1.571 43.7 -10.0 -30.3
O -1.787 -3.728 2.155 -6.5 -2.8 7.3
C -1.362 -1.376 -0.250 -20.1 -25.0 -25.5
C -0.419 -0.774 -0.949 11.6 7.9 -29.3
H 1.082 3.703 -2.954 4.4 -2.5 -13.4
H 2.157 4.118 -1.610 11.0 7.9 0.7
H 0.395 4.364 -1.509 9.7 -2.4 0.4
H 1.698 -0.672 -0.615 -14.2 11.2 -4.1
H 1.438 0.540 1.667 -3.6 -6.4 -1.2
H -0.265 -0.624 2.937 -0.9 -1.0 -12.3
H -2.315 -1.345 1.673 30.7 -2.8 -14.2
H -0.008 -3.389 1.161 -29.2 9.5 14.9
H -2.193 -1.870 -0.801 14.7 10.3 13.2
H -0.469 -0.738 -2.036 -5.2 0.1 4.7

C=C[C@@H](NC=O)C(=O)O

Energy above the relaxed shape: 24.3 kcal/mol

16
positions, forces
C 1.008 1.231 1.424 -13.8 67.8 -64.0
C 0.525 0.008 1.239 -1.4 7.9 -6.7
C -0.266 -0.414 0.021 -1.2 0.3 -1.9
N -0.495 0.636 -0.933 -0.4 -2.5 -1.0
C -1.598 1.418 -0.863 -0.3 0.0 -0.6
O -2.410 1.378 0.036 -0.2 0.0 0.6
C 0.464 -1.538 -0.684 0.3 -0.1 -0.3
O 0.934 -1.465 -1.789 -0.1 0.1 0.0
O 0.547 -2.631 0.087 0.1 -0.2 0.2
H 0.808 2.248 0.477 15.9 -80.9 75.2
H 1.558 1.475 2.321 0.2 5.7 -2.9
H 0.672 -0.766 1.981 0.9 1.1 0.9
H -1.233 -0.796 0.360 0.2 0.3 0.1
H 0.065 0.628 -1.770 -0.2 0.1 0.5
H -1.680 2.110 -1.713 0.1 0.0 0.0
H 1.050 -3.288 -0.411 -0.1 0.1 0.1